# Electron affinities of radicals, calculated (gas phase, 298.15 K, from a machine-learned potential, ±0.019 eV)

radical           anion              electron affinity (eV)
[NH]CCF           [NH-]CCF           1.022
C=CN1CCN([S])CC1  C=CN1CCN([S-])CC1  1.539
COCC([O])CCN      COCC([O-])CCN      2.274
[S]c1ncco1        [S-]c1ncco1        2.715